## Conformers, computed (gas phase, atoms numbered as in the SMILES, hydrogens last, ±0.4 kJ/mol)

### C=C[C@@H]1C[C@H](C)S[C@](S)(Cc2ccc(C(N)=O)nc2C)C1

conformer: shape | ΔE (kJ/mol)
1: C1-C2-C3-C4 -119°; S7-C8-S9-H32 -59°; S7-C8-C10-C11 67°; C8-C10-C11-C12 -78°; C13-C14-C15-N16 -180°; C2 on C3 equatorial; C6 on C5 equatorial; S9 on C8 axial; C10 on C8 equatorial | 0.00
2: C1-C2-C3-C4 -122°; S7-C8-S9-H32 171°; S7-C8-C10-C11 177°; C8-C10-C11-C12 -88°; C13-C14-C15-N16 -179°; C2 on C3 equatorial; C6 on C5 equatorial; S9 on C8 axial; C10 on C8 equatorial | 1.67
3: C1-C2-C3-C4 -120°; S7-C8-S9-H32 -51°; S7-C8-C10-C11 56°; C8-C10-C11-C12 81°; C13-C14-C15-N16 179°; C2 on C3 equatorial; C6 on C5 equatorial; S9 on C8 axial; C10 on C8 equatorial | 1.75
4: C1-C2-C3-C4 -119°; S7-C8-S9-H32 -52°; S7-C8-C10-C11 -172°; C8-C10-C11-C12 -80°; C13-C14-C15-N16 -180°; C2 on C3 equatorial; C6 on C5 equatorial; S9 on C8 axial; C10 on C8 equatorial | 5.54
5: C1-C2-C3-C4 120°; S7-C8-S9-H32 172°; S7-C8-C10-C11 -70°; C8-C10-C11-C12 82°; C13-C14-C15-N16 179°; C2 on C3 equatorial; C6 on C5 equatorial; S9 on C8 axial; C10 on C8 equatorial | 5.97

### C=C[C@@H]1C[C@@H](/C=C/c2nc[nH]n2)C[C@@H]2CCCCC[C@@H]21

1: C1-C2-C3-C4 -124°; C4-C5-C6-C7 -119°; C6-C7-C8-N9 0°; C2 on C3 axial; C6 on C5 equatorial; C15 on C14 axial; C19 on C20 equatorial | 0.00
2: C1-C2-C3-C4 -128°; C4-C5-C6-C7 119°; C6-C7-C8-N9 0°; C2 on C3 axial; C6 on C5 equatorial; C15 on C14 axial; C19 on C20 equatorial | 1.56
3: C1-C2-C3-C4 -126°; C4-C5-C6-C7 119°; C6-C7-C8-N9 179°; C2 on C3 axial; C6 on C5 equatorial; C15 on C14 axial; C19 on C20 equatorial | 5.93
4: C1-C2-C3-C4 -9°; C4-C5-C6-C7 3°; C6-C7-C8-N9 1°; C2 on C3 axial; C6 on C5 equatorial; C15 on C14 axial; C19 on C20 equatorial | 6.16
5: C1-C2-C3-C4 -2°; C4-C5-C6-C7 -119°; C6-C7-C8-N9 -1° | 7.02

### C=C[C@@H]1C[C@@H](/C=C\c2nc[nH]n2)C[C@@H]2CCCCC[C@@H]21

1: C1-C2-C3-C4 1°; C4-C5-C6-C7 -153°; C6-C7-C8-N9 -6°; C2 on C3 equatorial; C6 on C5 axial; C15 on C14 equatorial; C19 on C20 axial | 0.00
2: C1-C2-C3-C4 -131°; C4-C5-C6-C7 -85°; C6-C7-C8-N9 6°; C2 on C3 equatorial; C6 on C5 axial; C15 on C14 equatorial; C19 on C20 axial | 1.85
3: C1-C2-C3-C4 -130°; C4-C5-C6-C7 -143°; C6-C7-C8-N9 -9°; C2 on C3 axial; C6 on C5 equatorial; C15 on C14 axial; C19 on C20 equatorial | 5.92
4: C1-C2-C3-C4 -125°; C4-C5-C6-C7 -147°; C6-C7-C8-N9 -8° | 10.34
5: C1-C2-C3-C4 3°; C4-C5-C6-C7 -145°; C6-C7-C8-N9 -9° | 11.52

### C=C[C@@H]1C[C@@H](/C=N\O)NC[C@@H]1Cl

1: C1-C2-C3-C4 -118°; C4-C5-C6-N7 -72°; C6-N7-O8-H21 -177°; C2 on C3 equatorial; C6 on C5 axial; Cl12 on C11 axial | 0.00
2: C1-C2-C3-C4 -11°; C4-C5-C6-N7 -81°; C6-N7-O8-H21 -178°; C2 on C3 axial; C6 on C5 equatorial; Cl12 on C11 equatorial | 0.81
3: C1-C2-C3-C4 132°; C4-C5-C6-N7 -72°; C6-N7-O8-H21 -176°; C2 on C3 equatorial; C6 on C5 axial; Cl12 on C11 axial | 5.28
4: C1-C2-C3-C4 133°; C4-C5-C6-N7 164°; C6-N7-O8-H21 -12°; C2 on C3 equatorial; C6 on C5 axial; Cl12 on C11 axial; hydrogen bond O8-H···N9 1.79 Å | 7.36
5: C1-C2-C3-C4 -113°; C4-C5-C6-N7 70°; C6-N7-O8-H21 179°; C2 on C3 axial; C6 on C5 equatorial; Cl12 on C11 equatorial; hydrogen bond N9-H···O8 2.15 Å | 11.46